Calculated reaction thermochemistry (gas phase, 298.15 K, ±3 kJ/mol):

reaction: reaction enthalpy (kJ/mol)
Cc1ccc(C)[nH]1 + nitric acid, O[N+](=O)[O-] → Cc1cc([N+](=O)[O-])c(C)[nH]1 + water, O: -138.3
Cc1ccc(C)[nH]1 + chlorine, ClCl → Cc1ccc(CCl)[nH]1 + hydrogen chloride, Cl: -117.8
O=C(C=CC1CO1)CCCl + water, O → O=C(CCCl)C(O)CC1CO1: -46.7
O=C(C=CC1CO1)CCCl + chlorine, ClCl → O=C(C=CC1(Cl)CO1)CCCl + hydrogen chloride, Cl: -122.9
O=C(C=CC1CO1)CCCl + water, O → OC(O)(C=CC1CO1)CCCl: -15.7
O=C(C=CC1CO1)CCCl + hydrogen chloride, Cl → O=C(CCCl)C(Cl)CC1CO1: -45.7
O=C(C=CC1CO1)CCCl + methylamine, CN → CN=C(C=CC1CO1)CCCl + water, O: 1.1
O=C(C=CC1CO1)CCCl + methane, C → CC=CC1CO1 + O=CCCCl: 45.7
O=C(C=CC1CO1)CCCl + methane, C → CC(=O)C=CC1CO1 + chloroethane, CCCl: 8.0
O=C(C=CC1CO1)CCCl + hydrogen cyanide, C#N → N#CC(O)(C=CC1CO1)CCCl: -34.1
C#Cc1cncc(Cc2ccccc2)c1 + hydrogen, [H][H] → C=Cc1cncc(Cc2ccccc2)c1: -173.4
C#Cc1cncc(Cc2ccccc2)c1 + methane, C → C#Cc1cncc(C)c1 + toluene, Cc1ccccc1: 10.5
C#Cc1cncc(Cc2ccccc2)c1 + chlorine, ClCl → C#Cc1cncc(Cc2cccc(Cl)c2)c1 + hydrogen chloride, Cl: -123.1
C#Cc1cncc(Cc2ccccc2)c1 + chlorine, ClCl → C#Cc1cncc(C(Cl)c2ccccc2)c1 + hydrogen chloride, Cl: -114.7
C#Cc1cncc(Cc2ccccc2)c1 + chlorine, ClCl → C#Cc1cncc(Cc2ccccc2)c1Cl + hydrogen chloride, Cl: -121.0
C#Cc1cncc(Cc2ccccc2)c1 + methane, C → acetylene, C#C + Cc1cncc(Cc2ccccc2)c1: 31.0
C#Cc1cncc(Cc2ccccc2)c1 + nitric acid, O[N+](=O)[O-] → C#Cc1cncc(Cc2ccc([N+](=O)[O-])cc2)c1 + water, O: -125.9
C#Cc1cncc(Cc2ccccc2)c1 + nitric acid, O[N+](=O)[O-] → C#Cc1cnc([N+](=O)[O-])c(Cc2ccccc2)c1 + water, O: -114.2
COC(=O)OCc1ccc(N)cc1 + nitric acid, O[N+](=O)[O-] → COC(=O)OCc1ccc(N)cc1[N+](=O)[O-] + water, O: -117.8
COC(=O)OCc1ccc(N)cc1 + water, O → methanol, CO + Nc1ccc(COC(=O)O)cc1: 19.2
COC(=O)OCc1ccc(N)cc1 + nitric acid, O[N+](=O)[O-] → COC(=O)OCc1ccc(N)c([N+](=O)[O-])c1 + water, O: -134.7
COC(=O)OCc1ccc(N)cc1 + methane, C → dimethyl carbonate, COC(=O)OC + Cc1ccc(N)cc1: 21.5
COC(=O)OCc1ccc(N)cc1 + chlorine, ClCl → COC(=O)OC(Cl)c1ccc(N)cc1 + hydrogen chloride, Cl: -122.6
COC(=O)OCc1ccc(N)cc1 + chlorine, ClCl → COC(=O)OCc1ccc(N)cc1Cl + hydrogen chloride, Cl: -123.0
COC(=O)OCc1ccc(N)cc1 + chlorine, ClCl → Nc1ccc(COC(=O)OCCl)cc1 + hydrogen chloride, Cl: -118.9
COC(=O)OCc1ccc(N)cc1 + water, O → COC(=O)O + Nc1ccc(CO)cc1: 18.3
CC(=O)OC1CCC(C(C)=O)CC1 + water, O → CC(=O)OC1CCC(C(C)(O)O)CC1: -22.5
CC(=O)OC1CCC(C(C)=O)CC1 + methane, C → CC(=O)OC1CCC(C)CC1 + acetaldehyde, CC=O: 34.0
CC(=O)OC1CCC(C(C)=O)CC1 + water, O → CC(=O)C1CCC(O)CC1 + acetic acid, CC(=O)O: 17.1
CC(=O)OC1CCC(C(C)=O)CC1 + methanol, CO → COC(C)(O)C1CCC(OC(C)=O)CC1: -35.7
CC(=O)OC1CCC(C(C)=O)CC1 + chlorine, ClCl → CC(=O)OC1(Cl)CCC(C(C)=O)CC1 + hydrogen chloride, Cl: -122.3
CC(=O)OC1CCC(C(C)=O)CC1 + hydroxylamine, NO → CC(=O)OC1CCC(C(C)=NO)CC1 + water, O: -47.0
CC(=O)OC1CCC(C(C)=O)CC1 + methylamine, CN → CN=C(C)C1CCC(OC(C)=O)CC1 + water, O: -2.8
CC(=O)OC1CCC(C(C)=O)CC1 + hydrogen cyanide, C#N → CC(=O)OC1CCC(C(C)(O)C#N)CC1: -46.3
CN(C)CSC(=O)Cc1ccc([N+](=O)[O-])cc1 + chlorine, ClCl → CN(C)CSC(=O)Cc1ccc([N+](=O)[O-])cc1Cl + hydrogen chloride, Cl: -107.4
CN(C)CSC(=O)Cc1ccc([N+](=O)[O-])cc1 + chlorine, ClCl → CN(C)CSC(=O)C(Cl)c1ccc([N+](=O)[O-])cc1 + hydrogen chloride, Cl: -93.4
CN(C)CSC(=O)Cc1ccc([N+](=O)[O-])cc1 + 3 hydrogen, [H][H] → CN(C)CSC(=O)Cc1ccc(N)cc1 + 2 water, O: -454.5
CN(C)CSC(=O)Cc1ccc([N+](=O)[O-])cc1 + hydrogen peroxide, OO → CN(C)CS(=O)C(=O)Cc1ccc([N+](=O)[O-])cc1 + water, O: -166.9
CN(C)CSC(=O)Cc1ccc([N+](=O)[O-])cc1 + nitric acid, O[N+](=O)[O-] → CN(C)CSC(=O)Cc1ccc([N+](=O)[O-])cc1[N+](=O)[O-] + water, O: -97.1
CN(C)CSC(=O)Cc1ccc([N+](=O)[O-])cc1 + chlorine, ClCl → CN(C)C(Cl)SC(=O)Cc1ccc([N+](=O)[O-])cc1 + hydrogen chloride, Cl: -110.2
CN(C)CSC(=O)Cc1ccc([N+](=O)[O-])cc1 + methane, C → CC(=O)SCN(C)C + Cc1ccc([N+](=O)[O-])cc1: 9.3
CN(C)CSC(=O)Cc1ccc([N+](=O)[O-])cc1 + chlorine, ClCl → CN(C)CSC(=O)Cc1ccc([N+](=O)[O-])c(Cl)c1 + hydrogen chloride, Cl: -78.9
OCC1CN(CO)CCO1 → C=C1CN(CO)CCO1 + water, O: 38.1
OCC1CN(CO)CCO1 → O=CN1CCOC(CO)C1 + hydrogen, [H][H]: 9.5
OCC1CN(CO)CCO1 + chlorine, ClCl → OCC1CN(CO)C(Cl)CO1 + hydrogen chloride, Cl: -146.9
OCC1CN(CO)CCO1 → O=CC1CN(CO)CCO1 + hydrogen, [H][H]: 85.3
OCC1CN(CO)CCO1 + methane, C → CC1CN(CO)CCO1 + methanol, CO: 25.3
OCC1CN(CO)CCO1 + chlorine, ClCl → OCN1CCOC(Cl)(CO)C1 + hydrogen chloride, Cl: -141.6
C#Cc1cccc(CC)n1 + chlorine, ClCl → C#Cc1cc(Cl)cc(CC)n1 + hydrogen chloride, Cl: -121.9
C#Cc1cccc(CC)n1 + nitric acid, O[N+](=O)[O-] → C#Cc1cc([N+](=O)[O-])cc(CC)n1 + water, O: -116.8
C#Cc1cccc(CC)n1 + hydrogen, [H][H] → C=Cc1cccc(CC)n1: -183.9
C#Cc1cccc(CC)n1 + chlorine, ClCl → C#Cc1cccc(C(C)Cl)n1 + hydrogen chloride, Cl: -124.8
C#Cc1cccc(CC)n1 + nitric acid, O[N+](=O)[O-] → C#Cc1ccc([N+](=O)[O-])c(CC)n1 + water, O: -109.2
C#Cc1cccc(CC)n1 + chlorine, ClCl → C#Cc1cccc(CCCl)n1 + hydrogen chloride, Cl: -121.9
C#Cc1cccc(CC)n1 + chlorine, ClCl → C#Cc1nc(CC)ccc1Cl + hydrogen chloride, Cl: -115.1
O=C(O)CC=C=CC1CC1 + hydrogen, [H][H] → CC(C)C=C=CCC(=O)O: -157.8
O=C(O)CC=C=CC1CC1 + methane, C → C=C=CC1CC1 + propionic acid, CCC(=O)O: 11.8
O=C(O)CC=C=CC1CC1 + methane, C → C=C=CCC(=O)O + methylcyclopropane, CC1CC1: 20.5
O=C(O)CC=C=CC1CC1 + hydrogen, [H][H] → O=C(O)CCC=CC1CC1: -165.9
O=C(O)CC=C=CC1CC1 + 1,3-butadiene, C=CC=C → O=C(O)CC=C1CC=CCC1C1CC1: -211.6
O=C(O)CC=C=CC1CC1 + 1,3-butadiene, C=CC=C → O=C(O)CC1CC=CCC1=CC1CC1: -215.7
O=C(O)CC=C=CC1CC1 + hydrogen bromide, Br → O=C(O)CC=C(Br)CC1CC1: -120.1
O=C(O)CC=C=CC1CC1 + hydrogen bromide, Br → O=C(O)CCC(Br)=CC1CC1: -128.4
COC(=O)C1CC(=O)N(N(C)C)C1 + chlorine, ClCl → COC(=O)C1CN(N(C)C)C(=O)C1Cl + hydrogen chloride, Cl: -112.3
COC(=O)C1CC(=O)N(N(C)C)C1 + water, O → CN(C)N1CC(C(=O)O)CC1=O + methanol, CO: 21.8
COC(=O)C1CC(=O)N(N(C)C)C1 + chlorine, ClCl → COC(=O)C1CC(=O)N(N(C)C)C1Cl + hydrogen chloride, Cl: -138.0
COC(=O)C1CC(=O)N(N(C)C)C1 + methane, C → CC1CC(=O)N(N(C)C)C1 + methyl formate, COC=O: 33.2
c1cc2c(s1)CCCN2 + chlorine, ClCl → Clc1cc2c(s1)CCCN2 + hydrogen chloride, Cl: -107.4
c1cc2c(s1)CCCN2 + nitric acid, O[N+](=O)[O-] → O=[N+]([O-])c1cc2c(s1)CCCN2 + water, O: -116.8
c1cc2c(s1)CCCN2 + chlorine, ClCl → Clc1csc2c1NCCC2 + hydrogen chloride, Cl: -122.6
c1cc2c(s1)CCCN2 + chlorine, ClCl → ClC1CCNc2ccsc21 + hydrogen chloride, Cl: -132.6
c1cc2c(s1)CCCN2 + chlorine, ClCl → ClC1CNc2ccsc2C1 + hydrogen chloride, Cl: -128.8
c1cc2c(s1)CCCN2 + nitric acid, O[N+](=O)[O-] → O=[N+]([O-])c1csc2c1NCCC2 + water, O: -133.4
O=C(C[N+](=O)[O-])c1cccc(C2CC2)c1 + nitric acid, O[N+](=O)[O-] → O=C(C[N+](=O)[O-])c1ccc([N+](=O)[O-])c(C2CC2)c1 + water, O: -108.0
O=C(C[N+](=O)[O-])c1cccc(C2CC2)c1 + hydrogen, [H][H] → CC(C)c1cccc(C(=O)C[N+](=O)[O-])c1: -153.0
O=C(C[N+](=O)[O-])c1cccc(C2CC2)c1 + hydrogen, [H][H] → O=[N+]([O-])CC(O)c1cccc(C2CC2)c1: -73.2
O=C(C[N+](=O)[O-])c1cccc(C2CC2)c1 + chlorine, ClCl → O=C(C[N+](=O)[O-])c1cc(C2CC2)ccc1Cl + hydrogen chloride, Cl: -105.7
O=C(C[N+](=O)[O-])c1cccc(C2CC2)c1 + hydrogen, [H][H] → CCCc1cccc(C(=O)C[N+](=O)[O-])c1: -148.8
O=C(C[N+](=O)[O-])c1cccc(C2CC2)c1 + methane, C → CC[N+](=O)[O-] + O=Cc1cccc(C2CC2)c1: 12.8
O=C(C[N+](=O)[O-])c1cccc(C2CC2)c1 + methylamine, CN → CN=C(C[N+](=O)[O-])c1cccc(C2CC2)c1 + water, O: -7.0
O=C(C[N+](=O)[O-])c1cccc(C2CC2)c1 + methanol, CO → COC(O)(C[N+](=O)[O-])c1cccc(C2CC2)c1: -49.0